Bonds broken and formed (calculated, isolated molecules, 298.15 K, bond dissociation enthalpies in kJ/mol, ±2 kJ/mol)

CC(F)(COC(F)(F)F)c1ccncc1C(F)F + chloromethane (CCl) -> methane (C) + FC(F)c1cnccc1C(F)(CCl)COC(F)(F)F: ΔH -3.2 kJ/mol
  broken: H-C in CC(F)(COC(F)(F)F)c1ccncc1C(F)F 433.7, C-Cl in chloromethane (CCl) 349.7
  formed: H-C in methane (C) 438.0, C-Cl in FC(F)c1cnccc1C(F)(CCl)COC(F)(F)F 348.6

CC(F)(F)C1CCCC1 + methane (C) -> ethane (CC) + difluoromethylcyclopentane (FC(F)C1CCCC1): ΔH 38.9 kJ/mol
  broken: C-C in CC(F)(F)C1CCCC1 401.9, C-H in methane (C) 438.0
  formed: C-C in ethane (CC) 376.5, C-H in difluoromethylcyclopentane (FC(F)C1CCCC1) 424.5

CC(F)Oc1csnn1 + hydrogen chloride (Cl) -> CC(F)(Cl)Oc1csnn1 + hydrogen ([H][H]): ΔH 62.7 kJ/mol
  broken: C-H in CC(F)Oc1csnn1 423.2, Cl-H in hydrogen chloride (Cl) 431.1
  formed: C-Cl in CC(F)(Cl)Oc1csnn1 356.2, H-H in hydrogen ([H][H]) 435.4